Proton affinities, calculated (isolated molecules, 298.15 K, from a machine-learned potential, ±0.6 kcal/mol)

NCCC(=O)Nc1cccc(CO)c1

ion formed	atom	proton affinity (kcal/mol)
[NH3+]CCC(=O)Nc1cccc(CO)c1	N	229.4
NCCC(=[OH+])Nc1cccc(CO)c1	O	229.0

NCCC(=O)Nc1cccc(F)c1

ion formed	atom	proton affinity (kcal/mol)
[NH3+]CCC(=O)Nc1cccc(F)c1	N	226.2

NCCC(=O)Nc1cccc([N+](=O)[O-])c1

ion formed	atom	proton affinity (kcal/mol)
[NH3+]CCC(=O)Nc1cccc([N+](=O)[O-])c1	N	222.6

NCc1cccc(NC(=O)CBr)c1

ion formed	atom	proton affinity (kcal/mol)
[NH3+]Cc1cccc(NC(=O)CBr)c1	N	223.2
NCc1cccc(NC(=[OH+])CBr)c1	O	210.7

NCc1cccc(NC(=O)CC(=O)O)c1

ion formed	atom	proton affinity (kcal/mol)
[NH3+]Cc1cccc(NC(=O)CC(=O)O)c1	N	226.0
NCc1cccc(NC(=[OH+])CC(=O)O)c1	O	214.8

NCc1cccc(NC(=O)CC(F)(F)F)c1

ion formed	atom	proton affinity (kcal/mol)
[NH3+]Cc1cccc(NC(=O)CC(F)(F)F)c1	N	222.8
NCc1cccc(NC(=[OH+])CC(F)(F)F)c1	O	211.1